## Isomers (calculated, gas phase, 298.15 K)

### C9H14N4 (±0.02 eV)

isomer: relative enthalpy (eV)
C#C[C@H]1C[C@@H](NC)CN1[C@H](N)C#N: 1.693
NN[C@H]1CCCCc2cnncc21: 0.838
Cc1cnnc2c1CC[C@H](NN)C2: 0.526
CC(C)(C)[C@H]1Cc2nc(N)nnc21: 0.410
C(=C/C1CCCCC1)/c1nn[nH]n1: 0.283
C(=N\c1ccn[nH]1)/[C@H]1CCCNC1: 0.000

### C8H8ClNO (±0.009 eV)

OC/N=C\c1ccc(Cl)cc1: 0.209
OC/N=C/c1ccc(Cl)cc1: 0.000

### C8H11F2N5O2S (±0.012 eV)

O=C(N[C@H]1CC[C@](O)(C(F)F)SC1)c1nnn[nH]1: 0.027
O=C(N[C@H]1CC[C@@](O)(C(F)F)SC1)c1nnn[nH]1: 0.000

### C12H13F3O (±0.011 eV)

OCCC/C=C\c1ccc(C(F)(F)F)cc1: 0.071
OCCC/C=C/c1ccc(C(F)(F)F)cc1: 0.000